Geometry and vibrations of Cc1cc(NC(=O)[C@@H]2CCCC[C@H]3CCCC[C@@H]32)cc(F)c1Cl, C19H25ClFNO, computed (gas phase, Å, at the energy minimum)

48
Cc1cc(NC(=O)[C@@H]2CCCC[C@H]3CCCC[C@@H]32)cc(F)c1Cl C19H25ClFNO
H -1.6164 0.7097 2.0650
C -1.7726 2.1459 -0.7594
H -1.1704 3.0498 -0.8408
H -3.5821 -1.0229 2.5802
H -2.5051 -0.7658 -2.1817
H -3.3921 0.2952 0.4861
H -3.1920 -2.7337 2.5731
C -3.2481 -1.8122 0.6174
C -0.8280 0.9452 -0.6752
H 6.6039 -1.6542 -1.2471
H 6.2800 -2.3902 0.3096
C 5.0004 -0.7362 -0.1608
C 3.4684 1.5167 0.5818
C 3.6463 -0.6553 -0.4565
H -4.3117 -2.0009 0.4563
C -2.6988 2.0549 -1.9725
C -2.8585 -0.4962 -0.0541
H -2.0753 1.8928 -2.8575
H -4.2657 0.9283 -2.8939
Cl 7.2680 0.3129 0.9143
C 5.8067 -1.9347 -0.5594
C 2.8767 0.4553 -0.0981
H -0.0115 0.0459 1.8341
C -1.4836 -1.4269 2.3713
C 0.5443 1.3572 -0.1636
C -1.0707 -0.1451 1.6533
H 5.1741 -2.6760 -1.0416
F 5.3922 2.4415 1.5205
H -2.7041 -2.6363 0.1429
H -4.5489 1.2792 -1.2043
H -2.3451 2.2521 0.1642
C -3.3052 -0.4223 -1.5178
H 2.9052 2.3860 0.8739
H 1.2278 -0.3665 -0.9816
H -1.3023 -1.3308 3.4425
H -4.1369 -1.1151 -1.6652
C -2.9435 -1.7772 2.1108
C -1.3581 -0.2516 0.1544
O 0.7518 2.3770 0.4628
H -0.6785 0.5839 -1.6984
N 1.5247 0.4414 -0.4623
H -0.8388 -1.1499 -0.2092
C -3.7775 0.9757 -1.9183
H -0.8499 -2.2460 2.0163
H -3.1875 3.0200 -2.1196
C 5.5919 0.3328 0.5169
C 4.8175 1.4261 0.8725
H 3.1791 -1.4796 -0.9814

Harmonic vibrations (cm^-1): 15, 20, 46, 62, 88, 106, 112, 128, 143, 150, 191, 212, 224, 232, 247, 250, 284, 289, 306, 309, 326, 336, 356, 387, 400, 432, 455, 460, 512, 518, 521, 529, 548, 572, 580, 612, 633, 677, 716, 731, 779, 798, 820, 836, 845, 850, 855, 883, 898, 900, 927, 937, 980, 982, 988, 1002, 1003, 1028, 1053, 1063, 1071, 1076, 1088, 1095, 1100, 1116, 1120, 1126, 1134, 1163, 1196, 1200, 1218, 1221, 1249, 1250, 1259, 1276, 1291, 1297, 1306, 1324, 1332, 1333, 1349, 1352, 1371, 1375, 1381, 1382, 1389, 1392, 1398, 1401, 1408, 1417, 1422, 1450, 1486, 1487, 1488, 1490, 1491, 1493, 1496, 1502, 1506, 1507, 1518, 1563, 1640, 1662, 1760, 2962, 2994, 3007, 3009, 3013, 3015, 3016, 3018, 3022, 3025, 3046, 3050, 3058, 3064, 3066, 3073, 3075, 3076, 3081, 3100, 3113, 3137, 3165, 3260, 3628
Zero-point energy: 258.2 kcal/mol
Entropy at 298.15 K (vibrations below 60 cm^-1 counted as 60): 629.8 J/(mol K)
Rotational constants (GHz): 0.488, 0.098, 0.093